# Molecules in contact (calculated, isolated molecules, best geometry found, against the relaxed molecules far apart, from a machine-learned potential, ±0.1 kcal/mol)

| pair | energy gained on contact (kcal/mol) |
| --- | --- |
| SCCl with fluoromethane (CF) | 3.8 |
| SC1=C[C@@H](Cl)C1 with fluoroform (FC(F)F) | 3.9 |
| thiophene (c1ccsc1) with sulfur dioxide (O=S=O) | 4.4 |
| C=C[C@@H](O)CCl with 2-pyridone (O=c1cccc[nH]1) | 5.3 |
| O[C@@H]([SiH3])Cl with benzonitrile (N#Cc1ccccc1) | 6.0 |
| c1cnc[nH]1 with acrolein (C=CC=O) | 7.0 |
| OCC(Br)CO with formamide (NC=O) | 9.6 |
| methylammonium (C[NH3+]) with aniline (Nc1ccccc1) | 24.1 |